**Calculated geometry (isolated molecules, Å, at the energy minimum)**

22
C8H11FO2
C -1.5043 -0.8197 1.3802
H -0.2168 -1.5670 -0.1194
F -1.4779 0.0662 2.4499
C -0.2035 0.9215 -1.1207
O 2.1739 -0.7184 1.0653
C -0.1516 -0.8666 0.7170
C 1.8558 0.3153 0.2455
O 2.6865 0.9543 -0.3278
H -2.2634 -0.4700 0.6814
C 0.3443 0.4891 0.2087
H 0.8533 -0.8738 2.6419
H 0.1545 -0.8749 -2.2561
H 1.3593 0.3855 -2.4746
H 1.1316 -2.3591 1.7021
H -1.4454 2.4125 -0.2924
H -1.7917 -1.7958 1.7717
C 0.2933 0.2047 -2.3406
H -1.5451 2.1979 -2.1268
C -1.1165 1.8931 -1.1823
H -0.2342 0.5444 -3.2285
C 0.9873 -1.2842 1.6413
H 0.1105 1.2448 0.9639

Structure: C=C(C)[C@@H]1C(=O)OC[C@H]1CF

23
C10H10N2S
H -2.8048 3.2888 -0.2577
H -4.1756 1.2201 -1.1162
H 1.7746 1.8960 -1.4982
C 0.7713 -1.0369 -0.0140
C -0.6795 0.7864 -0.9192
C 0.4652 -2.0264 2.1153
H 1.7698 1.5087 0.2289
C 0.6576 0.1053 -0.9990
C 0.2550 -0.9534 1.2832
N 1.4393 -2.1015 -0.4557
H -0.2937 -0.0761 1.5971
H 2.7574 0.5581 -0.8830
C -3.1092 1.2815 -0.9827
C -2.3736 2.3413 -0.5409
S -2.1148 -0.0618 -1.3560
H 0.7759 -0.3417 -1.9871
H 0.0997 -2.0450 3.1314
C -0.9791 2.0549 -0.5036
N 1.6409 -3.1464 0.3493
H 1.3715 -3.9920 2.1809
H -0.2301 2.7654 -0.1892
C 1.1712 -3.1089 1.5908
C 1.8109 1.0835 -0.7744

Structure: C[C@@H](c1cccnn1)c1cccs1

37
C15H20O2
H 0.5856 0.0135 2.6830
C -0.1245 -0.0210 1.8542
H 2.8501 1.5654 -4.1466
C -2.1454 -1.2283 0.9541
H 1.1476 -1.2050 0.6038
H 1.1376 1.8125 0.2168
H -5.0656 1.4532 0.4155
C 1.6578 0.8556 0.3131
C 4.3439 -0.5553 -1.9721
H 3.7719 -0.8192 0.0774
C -1.1670 -1.1038 2.1110
H 0.1412 -0.5280 -1.5501
H 2.2912 0.9253 1.2011
H -0.8790 0.6359 -0.7187
H 4.6950 -0.0822 -4.0385
H -0.9410 -2.3940 -0.3444
H -5.4596 1.5519 2.1480
H -0.6710 -2.0715 2.2264
O -4.2834 -0.6964 2.4754
H -2.8467 -2.0399 1.1399
C 3.0531 1.0379 -3.2250
C -1.4267 -1.4149 -0.3685
H 1.4712 2.0113 -2.1499
O -2.9134 -0.0057 0.8270
H 5.1525 -1.2706 -1.9145
C 3.5646 -0.2999 -0.8502
C 2.2765 1.2894 -2.0981
C -4.6603 1.4353 1.4252
H -2.1576 -1.4357 -1.1773
C 0.6176 -0.2460 0.5393
C 2.5190 0.6238 -0.8975
H -3.9505 2.2549 1.5102
C -0.3804 -0.3322 -0.6125
H -0.6156 0.9560 1.8166
C -3.9594 0.1292 1.6601
C 4.0887 0.1130 -3.1655
H -1.7180 -0.9145 3.0314

Structure: CC(=O)O[C@H]1CC[C@@H](Cc2ccccc2)CC1

24
C6H12N2O4
H -1.7841 -1.4471 -2.5467
C 1.6920 1.0595 0.0520
H -2.5426 -2.6574 -0.7849
H -2.5850 -1.6274 1.5263
H 3.4511 -0.5749 -0.9701
H 1.4052 1.2831 2.1539
O 3.0199 1.1029 0.1705
H -0.9742 -2.1018 -0.2000
O -0.1727 -0.5116 1.8027
H 4.7839 0.5693 -0.6452
O -0.3654 1.6463 1.1333
H -3.7083 -0.9005 0.3677
C 1.0358 1.7373 1.2370
C -1.9598 -1.7705 -0.5361
H -1.0762 -0.3059 -1.6471
N -2.0945 0.2710 0.8475
H 3.5185 0.9678 -1.8414
H 1.2830 2.7955 1.2289
O 1.1028 0.5604 -0.8707
H -2.3821 1.0040 0.2227
C 3.7356 0.4712 -0.8996
C -0.8267 0.3717 1.2993
C -2.6577 -1.0476 0.6083
N -1.8984 -0.8954 -1.7084

Structure: COC(=O)COC(=O)NCCN